Isomers (computed, gas phase, 298.15 K):

C10H11F3S2 (±0.7 kcal/mol)

isomer: enthalpy above the lowest of these (kcal/mol)
Cc1ccc(CSSCC(F)(F)F)cc1: 0.0
CCSSCc1ccc(C(F)(F)F)cc1: 0.8
FC(F)(F)CSSCCc1ccccc1: 2.8

C13H9F2N3O (±0.3 kcal/mol)

Fc1nnc(C#C[C@@H](F)C/N=C/c2ccccc2)o1: 0.0
Fc1nnc(C#C[C@@H](F)C/N=C\c2ccccc2)o1: 4.7

C15H14ClN (±0.3 kcal/mol)

C/C(=C/c1ccc(N)cc1)c1ccc(Cl)cc1: 0.0
C/C(=C\c1ccc(N)cc1)c1ccc(Cl)cc1: 0.3

C16H18S (±0.7 kcal/mol)

Cc1ccc(CSCCc2ccccc2)cc1: 0.0
c1ccc(CCSCCc2ccccc2)cc1: 2.4
Cc1ccc([C@@H]2CC[C@H](c3cccs3)C2)cc1: 3.4

C7H9NO (±0.19 kcal/mol)

N#C[C@@H]1CC[C@@H](C=O)C1: 0.0
N#C[C@@H]1CC[C@H](C=O)C1: 0.7

C8H15NO2 (±0.5 kcal/mol)

CC(C)[C@@H]1C[C@H](CN)OC1=O: 0.0
CC(=O)NCO/C=C\C(C)C: 19.1
CC(=O)NC[C@@H](O)CC1CC1: 20.4

C15H19NO2S (±0.3 kcal/mol)

O=C(Oc1ccncc1)[C@@]12CCCC[C@H]1CSCC2: 0.0
O=C(Oc1ccncc1)[C@@]12CCCC[C@@H]1CSCC2: 6.1

C11H12N2O2S (±0.3 kcal/mol)

C=C[C@@H](N/C=C\S)c1ccc([N+](=O)[O-])cc1: 0.0
C=C[C@@H](N/C=C/S)c1ccc([N+](=O)[O-])cc1: 1.9